Conformers (calculated, isolated molecules, atoms numbered as in the SMILES, hydrogens last, from a machine-learned potential, ±0.1 kcal/mol)

CC(=O)C[C@H](O)/C=C\C(=O)c1ccccc1

conformer	shape	relative energy (kcal/mol)
1	C1-C2-C4-C5 -166°; C2-C4-C5-O6 -63°; C4-C5-O6-H23 62°; C4-C5-C7-C8 -84°; C7-C8-C9-O10 19°; hydrogen bond O6-H···O3 2.05 Å	0.00
2	C1-C2-C4-C5 170°; C2-C4-C5-O6 61°; C4-C5-O6-H23 -57°; C4-C5-C7-C8 -86°; C7-C8-C9-O10 20°; hydrogen bond O6-H···O3 2.07 Å	0.79
3	C1-C2-C4-C5 171°; C2-C4-C5-O6 60°; C4-C5-O6-H23 -57°; C4-C5-C7-C8 -88°; C7-C8-C9-O10 23°; hydrogen bond O6-H···O3 2.07 Å	0.80
4	C1-C2-C4-C5 177°; C2-C4-C5-O6 -175°; C4-C5-O6-H23 171°; C4-C5-C7-C8 -166°; C7-C8-C9-O10 -29°; hydrogen bond O6-H···O10 1.96 Å	1.52
5	C1-C2-C4-C5 178°; C2-C4-C5-O6 -176°; C4-C5-O6-H23 171°; C4-C5-C7-C8 -168°; C7-C8-C9-O10 -26°; hydrogen bond O6-H···O10 1.94 Å	1.54

CC(=O)C[C@H](O)/C=C/C(=O)c1ccco1

conformer	shape	relative energy (kcal/mol)
1	C1-C2-C4-C5 -175°; C2-C4-C5-O6 -62°; C4-C5-O6-H22 64°; C4-C5-C7-C8 121°; C7-C8-C9-O10 1°; hydrogen bond O6-H···O3 2.09 Å	0.00
2	C1-C2-C4-C5 -173°; C2-C4-C5-O6 -62°; C4-C5-O6-H22 63°; C4-C5-C7-C8 122°; C7-C8-C9-O10 3°; hydrogen bond O6-H···O3 2.07 Å	0.70
3	C1-C2-C4-C5 152°; C2-C4-C5-O6 62°; C4-C5-O6-H22 -52°; C4-C5-C7-C8 125°; C7-C8-C9-O10 2°; hydrogen bond O6-H···O3 1.97 Å	1.12
4	C1-C2-C4-C5 -174°; C2-C4-C5-O6 -62°; C4-C5-O6-H22 63°; C4-C5-C7-C8 -105°; C7-C8-C9-O10 -3°; hydrogen bond O6-H···O3 2.08 Å	1.53
5	C1-C2-C4-C5 161°; C2-C4-C5-O6 61°; C4-C5-O6-H22 -56°; C4-C5-C7-C8 -112°; C7-C8-C9-O10 -4°; hydrogen bond O6-H···O3 2.02 Å	2.29

CC(=O)C[C@H](O)/C=C\C(=O)c1ccco1

conformer	shape	relative energy (kcal/mol)
1	C1-C2-C4-C5 -167°; C2-C4-C5-O6 -63°; C4-C5-O6-H22 61°; C4-C5-C7-C8 -82°; C7-C8-C9-O10 14°; hydrogen bond O6-H···O3 2.04 Å	0.00
2	C1-C2-C4-C5 -165°; C2-C4-C5-O6 -64°; C4-C5-O6-H22 61°; C4-C5-C7-C8 -83°; C7-C8-C9-O10 17°; hydrogen bond O6-H···O3 2.04 Å	1.10
3	C1-C2-C4-C5 171°; C2-C4-C5-O6 61°; C4-C5-O6-H22 -57°; C4-C5-C7-C8 -82°; C7-C8-C9-O10 13°; hydrogen bond O6-H···O3 2.07 Å	1.88
4	C1-C2-C4-C5 -180°; C2-C4-C5-O6 -175°; C4-C5-O6-H22 169°; C4-C5-C7-C8 -174°; C7-C8-C9-O10 -16°; hydrogen bond O6-H···O10 1.91 Å	1.90
5	C1-C2-C4-C5 104°; C2-C4-C5-O6 -63°; C4-C5-O6-H22 168°; C4-C5-C7-C8 -170°; C7-C8-C9-O10 -18°; hydrogen bond O6-H···O10 1.93 Å	1.93

CC(=O)NC(=O)/C=C/[C@H](O)C#N

conformer	shape	relative energy (kcal/mol)
1	C1-C2-N4-C5 0°; C2-N4-C5-O6 0°; N4-C5-C7-C8 -176°; C7-C8-C9-O10 1°; C8-C9-O10-H20 -178°	0.00
2	C1-C2-N4-C5 1°; C2-N4-C5-O6 -1°; N4-C5-C7-C8 -178°; C7-C8-C9-O10 -114°; C8-C9-O10-H20 -66°	1.37
3	C1-C2-N4-C5 1°; C2-N4-C5-O6 0°; N4-C5-C7-C8 -176°; C7-C8-C9-O10 -121°; C8-C9-O10-H20 -172°	1.53
4	C1-C2-N4-C5 0°; C2-N4-C5-O6 0°; N4-C5-C7-C8 178°; C7-C8-C9-O10 120°; C8-C9-O10-H20 66°	1.71
5	C1-C2-N4-C5 -4°; C2-N4-C5-O6 -5°; N4-C5-C7-C8 -31°; C7-C8-C9-O10 -4°; C8-C9-O10-H20 179°	2.10

CC(=O)NC(=O)/C=C\[C@H](O)C#N

conformer	shape	relative energy (kcal/mol)
1	C1-C2-N4-C5 -1°; C2-N4-C5-O6 2°; N4-C5-C7-C8 156°; C7-C8-C9-O10 66°; C8-C9-O10-H20 -63°; hydrogen bond O10-H···O6 1.84 Å	0.00
2	C1-C2-N4-C5 2°; C2-N4-C5-O6 1°; N4-C5-C7-C8 -163°; C7-C8-C9-O10 -74°; C8-C9-O10-H20 73°; hydrogen bond O10-H···O6 1.96 Å	0.31
3	C1-C2-N4-C5 179°; C2-N4-C5-O6 -176°; N4-C5-C7-C8 -161°; C7-C8-C9-O10 -77°; C8-C9-O10-H20 72°; hydrogen bond O10-H···O6 1.98 Å	0.86
4	C1-C2-N4-C5 -1°; C2-N4-C5-O6 -2°; N4-C5-C7-C8 179°; C7-C8-C9-O10 -164°; C8-C9-O10-H20 -180°	1.62

CC(=O)NC(=O)/C=C/[C@H](O)C(C)(C)C

conformer	shape	relative energy (kcal/mol)
1	C1-C2-N4-C5 2°; C2-N4-C5-O6 0°; N4-C5-C7-C8 -176°; C7-C8-C9-O10 13°; C8-C9-O10-H22 64°	0.00
2	C1-C2-N4-C5 -2°; C2-N4-C5-O6 0°; N4-C5-C7-C8 178°; C7-C8-C9-O10 9°; C8-C9-O10-H22 66°	0.03
3	C1-C2-N4-C5 4°; C2-N4-C5-O6 3°; N4-C5-C7-C8 26°; C7-C8-C9-O10 -118°; C8-C9-O10-H22 58°	1.66
4	C1-C2-N4-C5 -1°; C2-N4-C5-O6 -4°; N4-C5-C7-C8 -23°; C7-C8-C9-O10 -136°; C8-C9-O10-H22 174°	2.28
5	C1-C2-N4-C5 3°; C2-N4-C5-O6 5°; N4-C5-C7-C8 25°; C7-C8-C9-O10 -115°; C8-C9-O10-H22 -61°	3.41